Calculated positions (Å), a relaxed molecule. Atoms in the order of the SMILES, hydrogens last

| atom | x (Å) | y (Å) | z (Å) |
| --- | --- | --- | --- |
| C1 | -1.932 | -0.327 | 2.010 |
| O2 | -2.282 | -0.803 | 0.711 |
| C3 | -1.371 | -0.587 | -0.254 |
| C4 | -1.830 | -1.113 | -1.578 |
| N5 | -0.276 | 0.000 | 0.000 |
| C6 | 0.671 | 0.189 | -1.096 |
| C7 | 1.800 | 1.118 | -0.677 |
| C8 | 2.529 | 0.640 | 0.571 |
| O9 | 1.759 | 0.805 | 1.746 |
| H10 | -2.776 | -0.572 | 2.644 |
| H11 | -1.764 | 0.747 | 1.991 |
| H12 | -1.030 | -0.821 | 2.367 |
| H13 | -1.090 | -1.801 | -1.984 |
| H14 | -1.941 | -0.295 | -2.288 |
| H15 | -2.781 | -1.625 | -1.472 |
| H16 | 1.094 | -0.781 | -1.379 |
| H17 | 0.173 | 0.593 | -1.984 |
| H18 | 2.511 | 1.191 | -1.502 |
| H19 | 1.406 | 2.119 | -0.488 |
| H20 | 3.443 | 1.216 | 0.714 |
| H21 | 2.820 | -0.410 | 0.441 |
| H22 | 0.868 | 0.514 | 1.505 |

Bonds of each atom but hydrogen, with their lengths:
C1: O2 1.427, H10 1.084, H11 1.087, H12 1.089
O2: C1 1.427, C3 1.345
C3: O2 1.345, C4 1.497, N5 1.268
C4: C3 1.497, H13 1.089, H14 1.089, H15 1.085
N5: C3 1.268, C6 1.461
C6: N5 1.461, C7 1.521, H16 1.095, H17 1.095
C7: C6 1.521, C8 1.522, H18 1.092, H19 1.092
C8: C7 1.522, O9 1.414, H20 1.090, H21 1.097
O9: C8 1.414, H22 0.968

Double bond: C3=N5

C3=N5 E: O2 and C6 on opposite sides

SMILES: CO/C(C)=N/CCCO